## Geometry, computed (gas phase, Å, at the energy minimum)

### CO[SiH2][N+](=O)[O-], CH5NO3Si

Rotational constants (GHz): 5.695, 2.024, 1.580

11
CO[SiH2][N+](=O)[O-] CH5NO3Si
C -1.5243 -0.2102 0.8896
Si 0.3889 -0.2844 -1.0077
H -0.1409 0.8513 -1.7710
O 2.7362 0.8226 -0.7477
O 1.6666 0.7006 1.1470
O -0.6691 -0.9346 0.0067
H 1.0162 -1.3372 -1.7967
H -2.3050 -0.8886 1.2173
H -1.9790 0.6387 0.3779
N 1.7660 0.4982 -0.0612
H -0.9556 0.1434 1.7458

### OC/C=N/CBr, C3H6BrNO

Rotational constants (GHz): 7.295, 0.805, 0.773

12
OC/C=N/CBr C3H6BrNO
N 0.4639 -0.2035 -0.4796
H 1.5389 1.6208 -0.6542
O -1.2606 -1.8517 0.6966
H -0.6373 -1.8823 -0.0411
H -0.0964 1.3407 0.7890
C -1.2061 -0.5454 1.1939
H 2.3531 0.1440 -1.2648
C -0.2083 0.3000 0.4713
H -2.1852 -0.0612 1.1101
C 1.4053 0.6538 -1.1388
H -0.9472 -0.5544 2.2577
Br 0.7799 1.0393 -2.9401